Proton affinities, computed (isolated molecules, 298.15 K, from a machine-learned potential, ±0.5 kcal/mol)

**COC(=O)C=CC(=O)CBr**

| ion formed | atom | proton affinity (kcal/mol) |
| --- | --- | --- |
| COC(=[OH+])C=CC(=O)CBr | O | 208.7 |
| C[OH+]C(=O)C=CC(=O)CBr | O | 175.2 |

**CCCO (1-propanol)**

| ion formed | atom | proton affinity (kcal/mol) |
| --- | --- | --- |
| CCC[OH2+] | O | 187.5 |

**CC(=O)CCCC(Cl)CC(=O)O**

| ion formed | atom | proton affinity (kcal/mol) |
| --- | --- | --- |
| CC(=[OH+])CCCC(Cl)CC(=O)O | O | 212.9 |
| CC(=O)CCCC(Cl)CC(O)=[OH+] | O | 209.6 |

**C=CCNC=CCN**

| ion formed | atom | proton affinity (kcal/mol) |
| --- | --- | --- |
| C=CC[NH2+]C=CCN | N | 230.3 |
| C=CCNC=CC[NH3+] | N | 227.8 |

**COC1CCCC(S(C)(=O)=O)C1**

| ion formed | atom | proton affinity (kcal/mol) |
| --- | --- | --- |
| COC1CCCC(S(C)(=O)=[OH+])C1 | O | 200.9 |

**O=C(C=CCF)CCO**

| ion formed | atom | proton affinity (kcal/mol) |
| --- | --- | --- |
| OCCC(=[OH+])C=CCF | O | 210.5 |